Conformers (calculated, isolated molecules, atoms numbered as in the SMILES, hydrogens last, ±0.1 kcal/mol):

Oc1ccc(S)c(Cl)c1C(F)(F)F

conformer: shape | energy above the lowest (kcal/mol)
- 1: H14-O1-C2-C3 180°; C4-C5-S6-H17 -179°; C7-C9-C10-F11 60° | 0.00
- 2: H14-O1-C2-C3 0°; C4-C5-S6-H17 -179°; C7-C9-C10-F11 -179° | 3.39

17
Oc1ccc(S)c(Cl)c1C(F)(F)F conformer 1, 0.00 kcal/mol
O 1.349 -1.001 -2.035
C 0.575 -0.751 -0.954
C -0.072 -1.877 -0.435
C -0.892 -1.775 0.661
C -1.108 -0.546 1.298
S -2.180 -0.576 2.690
C -0.466 0.574 0.783
Cl -0.723 2.104 1.545
C 0.382 0.494 -0.346
C 1.029 1.760 -0.848
F 1.811 2.330 0.068
F 0.133 2.665 -1.238
F 1.824 1.545 -1.923
H 1.761 -0.194 -2.347
H 0.094 -2.824 -0.926
H -1.385 -2.658 1.045
H -2.134 0.730 2.965

17
Oc1ccc(S)c(Cl)c1C(F)(F)F conformer 2, 3.39 kcal/mol
O 2.270 -1.014 -0.750
C 1.092 -0.701 -0.153
C 0.644 -1.449 0.936
C -0.543 -1.146 1.562
C -1.336 -0.080 1.128
S -2.818 0.197 2.031
C -0.889 0.663 0.036
Cl -1.857 1.983 -0.513
C 0.322 0.368 -0.622
C 0.744 1.217 -1.802
F 1.893 0.837 -2.344
F 0.892 2.500 -1.444
F -0.173 1.178 -2.777
H 2.644 -1.772 -0.294
H 1.245 -2.277 1.289
H -0.873 -1.739 2.403
H -3.258 1.234 1.314

C[C@@H](CCO)[C@@H]1CC[C@@H](C(N)=O)CSC1

- 1: C1-C2-C3-C4 -62°; C2-C3-C4-O5 -58°; C3-C4-O5-H24 -64°; C1-C2-C6-C7 -61°; C8-C9-C10-N11 -113° | 0.00
- 2: C1-C2-C3-C4 -178°; C2-C3-C4-O5 -81°; C3-C4-O5-H24 -67°; C1-C2-C6-C7 72°; C8-C9-C10-N11 -112° | 0.58
- 3: C1-C2-C3-C4 -56°; C2-C3-C4-O5 -174°; C3-C4-O5-H24 58°; C1-C2-C6-C7 -164°; C8-C9-C10-N11 -113° | 0.63
- 4: C1-C2-C3-C4 -139°; C2-C3-C4-O5 -177°; C3-C4-O5-H24 67°; C1-C2-C6-C7 -59°; C8-C9-C10-N11 -110° | 1.13
- 5: C1-C2-C3-C4 -53°; C2-C3-C4-O5 -56°; C3-C4-O5-H24 -176°; C1-C2-C6-C7 -170°; C8-C9-C10-N11 24° | 1.59

C[C@@H](CCO)[C@H]1CC[C@@H](C(N)=O)CSC1

- 1: C1-C2-C3-C4 178°; C2-C3-C4-O5 58°; C3-C4-O5-H24 -67°; C1-C2-C6-C7 -60°; C8-C9-C10-N11 -95° | 0.00
- 2: C1-C2-C3-C4 -84°; C2-C3-C4-O5 65°; C3-C4-O5-H24 178°; C1-C2-C6-C7 165°; C8-C9-C10-N11 -95° | 0.55
- 3: C1-C2-C3-C4 -178°; C2-C3-C4-O5 54°; C3-C4-O5-H24 176°; C1-C2-C6-C7 -69°; C8-C9-C10-N11 79° | 0.65
- 4: C1-C2-C3-C4 -71°; C2-C3-C4-O5 -175°; C3-C4-O5-H24 -64°; C1-C2-C6-C7 -67°; C8-C9-C10-N11 110° | 0.85
- 5: C1-C2-C3-C4 -73°; C2-C3-C4-O5 179°; C3-C4-O5-H24 62°; C1-C2-C6-C7 158°; C8-C9-C10-N11 85° | 1.72